**Acidities of NC(=O)CCCC=O (calculated, gas phase, 298.15 K, ±1.9 kJ/mol)**

ion formed: atom; deprotonation enthalpy (kJ/mol)
NC(=O)CC[CH-]C=O: C; 1447.7
[NH-]C(=O)CCCC=O: N; 1485.2
NC(=O)[CH-]CCC=O: C; 1535.7